**Conformers of O=C[C@@H]1CCC(=O)[C@H](c2ccccc2)C1 (calculated, isolated molecules, atoms numbered as in the SMILES, hydrogens last, machine-learned potential, ±0.4 kJ/mol)**

| conformer | shape | relative energy (kJ/mol) |
| --- | --- | --- |
| 1 | O1-C2-C3-C4 2°; C6-C8-C9-C10 126° | 0.00 |
| 2 | O1-C2-C3-C4 121°; C6-C8-C9-C10 124° | 1.00 |
| 3 | O1-C2-C3-C4 126°; C6-C8-C9-C10 -138° | 10.76 |
| 4 | O1-C2-C3-C4 1°; C6-C8-C9-C10 130° | 12.51 |
| 5 | O1-C2-C3-C4 114°; C6-C8-C9-C10 127° | 12.58 |